Conformers (computed, gas phase, atoms numbered as in the SMILES, hydrogens last, machine-learned potential, ±0.4 kJ/mol):

C1C[C@H]2CN[C@H]3CC[C@@H]3C[C@H]2C1:

conformer	shape	energy above the lowest (kJ/mol)
1	differs in other angles	0.0
2	differs in other angles	1.0
3	differs in other angles	4.6
4	differs in other angles	13.0

C1C[C@H]2CN[C@H]3CCNC[C@]23C1:

conformer	shape	energy above the lowest (kJ/mol)
1	N5 on C6 equatorial; C12 on C11 axial; C3 on C11 equatorial	0.0
2	N5 on C6 equatorial; C12 on C11 axial; C3 on C11 equatorial	2.9
3	differs in other angles	26.1